# Enthalpies of homolysis (calculated, isolated molecules, 298.15 K, some bonds left out, from a machine-learned potential, ±0.5 kcal/mol)

## COC(=O)CN=CCCc1ccccc1

bond	radicals formed	enthalpy of homolysis (kcal/mol)
C-H	COC(=O)CN=CCCc1cc[c]cc1 + [H] (hydrogen atom)	112.7
C-H	COC(=O)CN=CCCc1c[c]ccc1 + [H] (hydrogen atom)	112.4
C-H	COC(=O)CN=CCCc1[c]cccc1 + [H] (hydrogen atom)	112.3
C-C	[CH2]CC=NCC(=O)OC + [c]1ccccc1 (phenyl radical)	103.9
C-O	C[O] (methoxy radical) + O=[C]CN=CCCc1ccccc1	100.1
C-H	[CH2]OC(=O)CN=CCCc1ccccc1 + [H] (hydrogen atom)	99.6
C-H	COC(=O)CN=[C]CCc1ccccc1 + [H] (hydrogen atom)	97.6
C-C	[CH]=NCC(=O)OC + [CH2]Cc1ccccc1	92.5
C-H	COC(=O)CN=C[CH]Cc1ccccc1 + [H] (hydrogen atom)	91.3
C-H	COC(=O)CN=CC[CH]c1ccccc1 + [H] (hydrogen atom)	89.2
C-O	[CH3] (methyl radical) + [O]C(=O)CN=CCCc1ccccc1	88.5
C-H	COC(=O)[CH]N=CCCc1ccccc1 + [H] (hydrogen atom)	85.0
C-C	CO[C]=O + [CH2]N=CCCc1ccccc1	80.9
C-N	[CH2]C(=O)OC + [N]=CCCc1ccccc1	70.1
C-C	[CH2]C=NCC(=O)OC + [CH2]c1ccccc1 (benzyl radical)	67.9

## COC(=O)CN=CCCl

bond	radicals formed	enthalpy of homolysis (kcal/mol)
C-O	C[O] (methoxy radical) + O=[C]CN=CCCl	100.2
C-H	[CH2]OC(=O)CN=CCCl + [H] (hydrogen atom)	99.7
C-H	COC(=O)CN=[C]CCl + [H] (hydrogen atom)	99.5
C-O	[CH3] (methyl radical) + [O]C(=O)CN=CCCl	88.6
C-C	[CH]=NCC(=O)OC + [CH2]Cl	88.3
C-H	COC(=O)CN=C[CH]Cl + [H] (hydrogen atom)	87.3
C-H	COC(=O)[CH]N=CCCl + [H] (hydrogen atom)	84.6
C-C	CO[C]=O + [CH2]N=CCCl	79.2
C-Cl	[CH2]C=NCC(=O)OC + [Cl] (chlorine atom)	72.4
C-N	[CH2]C(=O)OC + [N]=CCCl	70.6

## COC(=O)CN=CCNC(C)=O

bond	radicals formed	enthalpy of homolysis (kcal/mol)
N-H	COC(=O)CN=CC[N]C(C)=O + [H] (hydrogen atom)	110.1
C-O	C[O] (methoxy radical) + CC(=O)NCC=NC[C]=O	100.1
C-H	COC(=O)CN=[C]CNC(C)=O + [H] (hydrogen atom)	99.1
C-H	[CH2]C(=O)NCC=NCC(=O)OC + [H] (hydrogen atom)	98.5
C-N	COC(=O)CN=CC[NH] + C[C]=O (acetyl radical)	97.9
C-C	COC(=O)CN=CCN[C]=O + [CH3] (methyl radical)	88.8
C-O	[CH3] (methyl radical) + CC(=O)NCC=NCC([O])=O	88.4
C-N	[CH2]C=NCC(=O)OC + CC([NH])=O	86.5
C-C	[CH]=NCC(=O)OC + [CH2]NC(C)=O	86.3
C-H	COC(=O)[CH]N=CCNC(C)=O + [H] (hydrogen atom)	85.5
C-C	CO[C]=O + [CH2]N=CCNC(C)=O	80.1
C-H	COC(=O)CN=C[CH]NC(C)=O + [H] (hydrogen atom)	79.3
C-N	[CH2]C(=O)OC + CC(=O)NCC=[N]	71.6

## COC(=O)CN=CCO

bond	radicals formed	enthalpy of homolysis (kcal/mol)
O-H	COC(=O)CN=CC[O] + [H] (hydrogen atom)	108.8
C-O	C[O] (methoxy radical) + O=[C]CN=CCO	100.1
C-H	[CH2]OC(=O)CN=CCO + [H] (hydrogen atom)	99.7
C-H	COC(=O)CN=[C]CO + [H] (hydrogen atom)	99.2
C-C	[CH]=NCC(=O)OC + [CH2]O	89.7
C-O	[CH3] (methyl radical) + [O]C(=O)CN=CCO	88.5
C-O	[CH2]C=NCC(=O)OC + [OH] (hydroxyl radical)	85.1
C-H	COC(=O)[CH]N=CCO + [H] (hydrogen atom)	84.9
C-C	CO[C]=O + [CH2]N=CCO	80.2
C-H	COC(=O)CN=C[CH]O + [H] (hydrogen atom)	78.8
C-N	[CH2]C(=O)OC + [N]=CCO	72.2

## COC(=O)CN=CC[N+](=O)[O-]

bond	radicals formed	enthalpy of homolysis (kcal/mol)
C-O	C[O] (methoxy radical) + O=[C]CN=CC[N+](=O)[O-]	100.5
C-H	[CH2]OC(=O)CN=CC[N+](=O)[O-] + [H] (hydrogen atom)	99.9
C-H	COC(=O)CN=[C]C[N+](=O)[O-] + [H] (hydrogen atom)	99.2
C-O	[CH3] (methyl radical) + [O]C(=O)CN=CC[N+](=O)[O-]	89.2
C-C	[CH]=NCC(=O)OC + [CH2][N+](=O)[O-]	89.0
C-H	COC(=O)CN=C[CH][N+](=O)[O-] + [H] (hydrogen atom)	88.9
C-H	COC(=O)[CH]N=CC[N+](=O)[O-] + [H] (hydrogen atom)	85.0
C-C	CO[C]=O + [CH2]N=CC[N+](=O)[O-]	79.2
C-N	[CH2]C(=O)OC + [N]=CC[N+](=O)[O-]	71.3
C-N	[CH2]C=NCC(=O)OC + O=[N+][O-]	48.1

## COC(=O)CN=CCc1ccccc1

bond	radicals formed	enthalpy of homolysis (kcal/mol)
C-H	COC(=O)CN=CCc1cc[c]cc1 + [H] (hydrogen atom)	112.8
C-H	COC(=O)CN=CCc1[c]cccc1 + [H] (hydrogen atom)	112.5
C-H	COC(=O)CN=CCc1c[c]ccc1 + [H] (hydrogen atom)	112.5
C-O	C[O] (methoxy radical) + O=[C]CN=CCc1ccccc1	100.1
C-H	[CH2]OC(=O)CN=CCc1ccccc1 + [H] (hydrogen atom)	99.6
C-H	COC(=O)CN=[C]Cc1ccccc1 + [H] (hydrogen atom)	97.9
C-C	[CH2]C=NCC(=O)OC + [c]1ccccc1 (phenyl radical)	92.9
C-O	[CH3] (methyl radical) + [O]C(=O)CN=CCc1ccccc1	88.2
C-H	COC(=O)[CH]N=CCc1ccccc1 + [H] (hydrogen atom)	86.8
C-H	COC(=O)CN=C[CH]c1ccccc1 + [H] (hydrogen atom)	82.6
C-C	CO[C]=O + [CH2]N=CCc1ccccc1	80.7
C-C	[CH]=NCC(=O)OC + [CH2]c1ccccc1 (benzyl radical)	79.8
C-N	[CH2]C(=O)OC + [N]=CCc1ccccc1	70.1

## COCC=NCC(F)(F)F

bond	radicals formed	enthalpy of homolysis (kcal/mol)
C-F	COCC=NC[C](F)F + [F] (fluorine atom)	127.4
C-H	COC[C]=NCC(F)(F)F + [H] (hydrogen atom)	97.6
C-H	[CH2]OCC=NCC(F)(F)F + [H] (hydrogen atom)	96.5
C-H	COCC=N[CH]C(F)(F)F + [H] (hydrogen atom)	90.5
C-C	[CH2]N=CCOC + F[C](F)F	87.4
C-C	[CH2]OC + [CH]=NCC(F)(F)F	86.7
C-O	[CH3] (methyl radical) + [O]CC=NCC(F)(F)F	84.0
C-H	CO[CH]C=NCC(F)(F)F + [H] (hydrogen atom)	81.7
C-N	COCC=[N] + [CH2]C(F)(F)F	76.0
C-O	C[O] (methoxy radical) + [CH2]C=NCC(F)(F)F	73.2

## COCC=NCC1CC1

bond	radicals formed	enthalpy of homolysis (kcal/mol)
C-H	COCC=NCC1[CH]C1 + [H] (hydrogen atom)	108.9
C-H	COCC=NC[C]1CC1 + [H] (hydrogen atom)	107.5
C-H	COC[C]=NCC1CC1 + [H] (hydrogen atom)	97.0
C-H	[CH2]OCC=NCC1CC1 + [H] (hydrogen atom)	96.3
C-C	[CH2]N=CCOC + [CH]1CC1	87.3
C-C	[CH2]OC + [CH]=NCC1CC1	85.4
C-O	[CH3] (methyl radical) + [O]CC=NCC1CC1	83.7
C-H	COCC=N[CH]C1CC1 + [H] (hydrogen atom)	83.5
C-H	CO[CH]C=NCC1CC1 + [H] (hydrogen atom)	82.9
C-O	C[O] (methoxy radical) + [CH2]C=NCC1CC1	73.3
C-N	COCC=[N] + [CH2]C1CC1	72.7